**Calculated conformers (isolated molecules, atoms numbered as in the SMILES, hydrogens last, ±0.1 kcal/mol)**

**COc1n[nH]nc1C(C)(C)C#C[C@@H]1CC[C@H]2NCCC[C@H]12**

conformer	shape	energy above the lowest (kcal/mol)
1	C1-O2-C3-N4 2°; N6-C7-C8-C9 2°; C15 on C16 equatorial; C13 on C21 equatorial	0.00
2	C1-O2-C3-N4 -2°; N6-C7-C8-C9 -120°; C15 on C16 equatorial; C13 on C21 equatorial	0.04
3	C1-O2-C3-N4 0°; N6-C7-C8-C9 -120°; C15 on C16 equatorial; C13 on C21 equatorial	0.14
4	C1-O2-C3-N4 0°; N6-C7-C8-C9 121°; C15 on C16 equatorial; C13 on C21 equatorial	1.18
5	C1-O2-C3-N4 0°; N6-C7-C8-C9 55°; C15 on C16 equatorial; C13 on C21 equatorial	2.59

**COc1c[nH]c(CC=O)n1**

conformer	shape	energy above the lowest (kcal/mol)
1	C1-O2-C3-C4 -180°; N5-C6-C7-C8 0°; C6-C7-C8-O9 0°; hydrogen bond N5-H···O9 2.09 Å	0.00
2	C1-O2-C3-C4 0°; N5-C6-C7-C8 0°; C6-C7-C8-O9 0°; hydrogen bond N5-H···O9 2.08 Å	0.77
3	C1-O2-C3-C4 -177°; N5-C6-C7-C8 -75°; C6-C7-C8-O9 112°	2.01
4	C1-O2-C3-C4 0°; N5-C6-C7-C8 -79°; C6-C7-C8-O9 115°	2.83

**CC(C)(CC(N)=O)C(F)(F)F**

conformer	shape	energy above the lowest (kcal/mol)
1	C1-C2-C4-C5 -50°; C2-C4-C5-N6 116°; C4-C5-N6-H20 3°; C1-C2-C8-F9 62°	0.00
2	C1-C2-C4-C5 -62°; C2-C4-C5-N6 -179°; C4-C5-N6-H20 -177°; C1-C2-C8-F9 60°	0.15
3	C1-C2-C4-C5 176°; C2-C4-C5-N6 79°; C4-C5-N6-H20 174°; C1-C2-C8-F9 56°	3.41

**O=C(NCBr)c1cccc(Cl)c1**

conformer	shape	energy above the lowest (kcal/mol)
1	O1-C2-N3-C4 11°; C2-N3-C4-Br5 91°; O1-C2-C6-C7 25°	0.00
2	O1-C2-N3-C4 11°; C2-N3-C4-Br5 92°; O1-C2-C6-C7 -153°	0.05
3	O1-C2-N3-C4 -147°; C2-N3-C4-Br5 71°; O1-C2-C6-C7 43°	3.11
4	O1-C2-N3-C4 170°; C2-N3-C4-Br5 106°; O1-C2-C6-C7 134°	3.20
5	O1-C2-N3-C4 170°; C2-N3-C4-Br5 105°; O1-C2-C6-C7 -42°	3.25

**NC(=O)c1nc(Nc2snnc2C(N)=O)n[nH]1**

conformer	shape	energy above the lowest (kcal/mol)
1	H18-N1-C2-O3 180°; N1-C2-C4-N5 0°; N5-C6-N7-C8 180°; C6-N7-C8-S9 0°; N11-C12-C13-N14 0°; hydrogen bond N7-H···O15 1.95 Å	0.00
2	H18-N1-C2-O3 0°; N1-C2-C4-N5 0°; N5-C6-N7-C8 0°; C6-N7-C8-S9 0°; N11-C12-C13-N14 0°; hydrogen bond N7-H···O15 1.94 Å	0.32

**COC(=O)[C@@H](O)[C@@H](O)CCc1ccccc1**

conformer	shape	energy above the lowest (kcal/mol)
1	C1-O2-C3-O4 -3°; O2-C3-C5-O6 177°; C3-C5-O6-H21 5°; C3-C5-C7-O8 -179°; C5-C7-O8-H23 52°; hydrogen bond O6-H···O4 2.07 Å	0.00
2	C1-O2-C3-O4 -3°; O2-C3-C5-O6 176°; C3-C5-O6-H21 7°; C3-C5-C7-O8 -180°; C5-C7-O8-H23 52°; hydrogen bond O6-H···O4 2.07 Å	0.10
3	C1-O2-C3-O4 -2°; O2-C3-C5-O6 174°; C3-C5-O6-H21 -3°; C3-C5-C7-O8 -57°; C5-C7-O8-H23 -55°; hydrogen bond O6-H···O4 2.01 Å	1.54
4	C1-O2-C3-O4 0°; O2-C3-C5-O6 174°; C3-C5-O6-H21 1°; C3-C5-C7-O8 161°; C5-C7-O8-H23 63°; hydrogen bond O6-H···O4 2.07 Å	2.15
5	C1-O2-C3-O4 1°; O2-C3-C5-O6 -179°; C3-C5-O6-H21 -3°; C3-C5-C7-O8 70°; C5-C7-O8-H23 -53°; hydrogen bond O6-H···O4 2.02 Å	2.38